# Calculated bond strengths of CCCC(=O)OCCc1ccccc1 (gas phase, 298.15 K, ±0.6 kcal/mol)

bond	radicals formed	bond dissociation enthalpy (kcal/mol)
C-H	CCCC(=O)OCCc1cc[c]cc1 + hydrogen atom, [H]	112.9
C-H	CCCC(=O)OCCc1[c]cccc1 + hydrogen atom, [H]	112.7
C-H	CCCC(=O)OCCc1c[c]ccc1 + hydrogen atom, [H]	112.5
C-C	[CH2]COC(=O)CCC + phenyl radical, [c]1ccccc1	104.1
C-H	[CH2]CCC(=O)OCCc1ccccc1 + hydrogen atom, [H]	101.8
C-O	CCC[C]=O + [O]CCc1ccccc1	100.3
C-H	C[CH]CC(=O)OCCc1ccccc1 + hydrogen atom, [H]	98.9
C-H	CCCC(=O)O[CH]Cc1ccccc1 + hydrogen atom, [H]	98.0
C-H	CC[CH]C(=O)OCCc1ccccc1 + hydrogen atom, [H]	94.2
C-C	[CH2]CC + O=[C]OCCc1ccccc1	93.8
C-O	CCCC([O])=O + [CH2]Cc1ccccc1	90.3
C-H	CCCC(=O)OC[CH]c1ccccc1 + hydrogen atom, [H]	89.8
C-C	methyl radical, [CH3] + [CH2]CC(=O)OCCc1ccccc1	89.8
C-C	ethyl radical, [CH2]C + [CH2]C(=O)OCCc1ccccc1	85.7
C-C	[CH2]OC(=O)CCC + benzyl radical, [CH2]c1ccccc1	77.8